# Electron affinities of radicals, computed (isolated molecules, 298.15 K, from a machine-learned potential, ±0.5 kcal/mol)

| radical | anion | electron affinity (kcal/mol) |
| --- | --- | --- |
| O=C[CH]SCc1ccccc1 | O=C[CH-]SCc1ccccc1 | 48.5 |